Electron affinities of radicals, computed (gas phase, 298.15 K, from a machine-learned potential, ±2 kJ/mol)

radical                            anion                               electron affinity (kJ/mol)
[CH2]C(=O)NCS(=O)(=O)NCS(C)(=O)=O  [CH2-]C(=O)NCS(=O)(=O)NCS(C)(=O)=O  266.8
CC(=O)[N]CS(=O)(=O)NCS(C)(=O)=O    CC(=O)[N-]CS(=O)(=O)NCS(C)(=O)=O    391.6
CC(=O)N[CH]S(=O)(=O)NCS(C)(=O)=O   CC(=O)N[CH-]S(=O)(=O)NCS(C)(=O)=O   245.6
CC(=O)NCS(=O)(=O)[N]CS(C)(=O)=O    CC(=O)NCS(=O)(=O)[N-]CS(C)(=O)=O    398.4
CC(=O)NCS(=O)(=O)N[CH]S(C)(=O)=O   CC(=O)NCS(=O)(=O)N[CH-]S(C)(=O)=O   282.5
[CH2]S(=O)(=O)CNS(=O)(=O)CNC(C)=O  [CH2-]S(=O)(=O)CNS(=O)(=O)CNC(C)=O  276.5
[CH2]C(=O)NCS(=O)(=O)NCc1ccccc1    [CH2-]C(=O)NCS(=O)(=O)NCc1ccccc1    246.3
CC(=O)[N]CS(=O)(=O)NCc1ccccc1      CC(=O)[N-]CS(=O)(=O)NCc1ccccc1      349.6
CC(=O)N[CH]S(=O)(=O)NCc1ccccc1     CC(=O)N[CH-]S(=O)(=O)NCc1ccccc1     196.2
CC(=O)NCS(=O)(=O)[N]Cc1ccccc1      CC(=O)NCS(=O)(=O)[N-]Cc1ccccc1      329.1
[CH2]C(=O)OCNS(=O)(=O)CC#N         [CH2-]C(=O)OCNS(=O)(=O)CC#N         260.9
CC(=O)OC[N]S(=O)(=O)CC#N           CC(=O)OC[N-]S(=O)(=O)CC#N           392.2
CC(=O)OCNS(=O)(=O)[CH]C#N          CC(=O)OCNS(=O)(=O)[CH-]C#N          315.0
[CH2]C(=O)OCNS(=O)(=O)CC(=O)O      [CH2-]C(=O)OCNS(=O)(=O)CC(=O)O      270.2
CC(=O)OC[N]S(=O)(=O)CC(=O)O        CC(=O)OC[N-]S(=O)(=O)CC(=O)O        412.1
CC(=O)OCNS(=O)(=O)[CH]C(=O)O       CC(=O)OCNS(=O)(=O)[CH-]C(=O)O       323.4
CC(=O)OCNS(=O)(=O)CC([O])=O        CC(=O)OCNS(=O)(=O)CC(=O)[O-]        441.5
[CH2]C(=O)OCNS(=O)(=O)CC(C)(C)C    [CH2-]C(=O)OCNS(=O)(=O)CC(C)(C)C    247.3
CC(=O)OC[N]S(=O)(=O)CC(C)(C)C      CC(=O)OC[N-]S(=O)(=O)CC(C)(C)C      342.2
CC(=O)OCNS(=O)(=O)[CH]C(C)(C)C     CC(=O)OCNS(=O)(=O)[CH-]C(C)(C)C     213.8
[CH2]C(=O)OCNS(=O)(=O)CC(C)C       [CH2-]C(=O)OCNS(=O)(=O)CC(C)C       250.2
CC(=O)OC[N]S(=O)(=O)CC(C)C         CC(=O)OC[N-]S(=O)(=O)CC(C)C         339.9
CC(=O)OCNS(=O)(=O)[CH]C(C)C        CC(=O)OCNS(=O)(=O)[CH-]C(C)C        207.8
[CH2]C(=O)OCNS(=O)(=O)CC(F)(F)F    [CH2-]C(=O)OCNS(=O)(=O)CC(F)(F)F    273.5
CC(=O)OC[N]S(=O)(=O)CC(F)(F)F      CC(=O)OC[N-]S(=O)(=O)CC(F)(F)F      374.4
CC(=O)OCNS(=O)(=O)[CH]C(F)(F)F     CC(=O)OCNS(=O)(=O)[CH-]C(F)(F)F     307.4
[CH2]C(=O)OCNS(=O)(=O)CC(N)=O      [CH2-]C(=O)OCNS(=O)(=O)CC(N)=O      244.5
CC(=O)OC[N]S(=O)(=O)CC(N)=O        CC(=O)OC[N-]S(=O)(=O)CC(N)=O        380.8
CC(=O)OCNS(=O)(=O)[CH]C(N)=O       CC(=O)OCNS(=O)(=O)[CH-]C(N)=O       310.2
CC(=O)OCNS(=O)(=O)CC([NH])=O       CC(=O)OCNS(=O)(=O)CC([NH-])=O       367.4